A distorted molecule: computed positions (nm) and forces (kJ/mol/nm, ±9); atoms in the order of the SMILES, hydrogens last

**C=NOC(=O)CB(O)O**

Energy above the relaxed shape: 112.5 kJ/mol

atom x y z Fx Fy Fz
C1 -0.2522 0.0085 0.2578 -11496 7573 5256
N2 -0.1651 -0.0455 0.2134 13221 -8263 -6588
O3 -0.1222 0.0078 0.0827 -905 600 349
C4 -0.0119 -0.0461 0.0237 -289 -219 684
O5 0.0548 -0.1333 0.0726 96 -81 14
C6 0.0122 0.0182 -0.1094 -77 42 -14
B7 0.1650 0.0218 -0.1523 10 -4 24
O8 0.2591 -0.0570 -0.0955 2 -19 4
O9 0.1987 0.1070 -0.2528 -11 11 -3
H10 -0.2867 -0.0286 0.3531 -239 118 175
H11 -0.3001 0.0929 0.2097 -330 242 101
H12 -0.0406 -0.0433 -0.1831 1 1 7
H13 -0.0344 0.1164 -0.1137 12 -7 -7
H14 0.2196 -0.1117 -0.0260 -1 9 -2
H15 0.2920 0.1006 -0.2743 7 -4 -2

Bond to hydrogen, length, relaxed length, force on H away from its neighbour:
C1–H10 0.1079 0.1079 190
C1–H11 0.1083 0.1083 290
C6–H12 0.1096 0.1096 -6
C6–H13 0.1088 0.1088 -11
O8–H14 0.0969 0.0969 -6
O9–H15 0.0960 0.0960 8